Computed forces (±0.00018 hartree/bohr), one bond to hydrogen stretched or pressed. Atoms in the order of the SMILES, hydrogens last

molecule                        bond     relaxed length (bohr)  length (bohr)  force on H, away from its neighbour (hartree/bohr)  energy above the relaxed shape (hartree)
C=C(C)C[C@](N)(C#N)c1ccc(F)cc1  C15–H28  2.042                  1.798          0.1299                                              0.0140